Reaction enthalpies from bond strengths, calculated (isolated molecules, 298.15 K, bond dissociation enthalpies in kJ/mol, from a machine-learned potential, ±1.9 kJ/mol)

CC(=N)OC(C)=O + O (water) → CC(=O)O (acetic acid) + CC(=N)O
Broken: C-O in CC(=N)OC(C)=O 353.9, O-H in O (water) 496.4
Formed: C-O in CC(=O)O (acetic acid) 457.5, O-H in CC(=N)O 421.8
ΔH = 850.3 - 879.3 = -29.0 kJ/mol